Conformers (calculated, gas phase, atoms numbered as in the SMILES, hydrogens last, from a machine-learned potential, ±0.1 kcal/mol):

**COc1ccc([C@@H]2NC(=O)[C@H]2F)cc1**

conformer	shape	relative energy (kcal/mol)
1	C1-O2-C3-C4 180°; C5-C6-C7-N8 37°	0.00
2	C1-O2-C3-C4 -179°; C5-C6-C7-N8 -150°	0.05

**CO[C@@](O)(CCl)CCC#N**

conformer	shape	relative energy (kcal/mol)
1	C1-O2-C3-O4 54°; O2-C3-O4-H14 71°; O2-C3-C5-Cl6 -70°; O2-C3-C7-C8 -48°; C3-C7-C8-C9 -76°	0.00
2	C1-O2-C3-O4 56°; O2-C3-O4-H14 69°; O2-C3-C5-Cl6 -69°; O2-C3-C7-C8 -52°; C3-C7-C8-C9 174°	0.25
3	C1-O2-C3-O4 -65°; O2-C3-O4-H14 -55°; O2-C3-C5-Cl6 61°; O2-C3-C7-C8 -178°; C3-C7-C8-C9 -170°	0.77
4	C1-O2-C3-O4 -170°; O2-C3-O4-H14 54°; O2-C3-C5-Cl6 -58°; O2-C3-C7-C8 50°; C3-C7-C8-C9 -81°	1.04
5	C1-O2-C3-O4 68°; O2-C3-O4-H14 51°; O2-C3-C5-Cl6 71°; O2-C3-C7-C8 -172°; C3-C7-C8-C9 -174°	1.21

**COC(=O)C#Cc1conc1F**

conformer	shape	relative energy (kcal/mol)
1	C1-O2-C3-O4 0°	0.00
2	C1-O2-C3-O4 0°	0.23
3	C1-O2-C3-O4 180°	4.73

**CS(=O)(=O)c1nnoc1C=O**

conformer	shape	relative energy (kcal/mol)
1	C1-S2-C5-N6 58°; O8-C9-C10-O11 0°	0.00
2	C1-S2-C5-N6 113°; O8-C9-C10-O11 -159°	2.29
3	C1-S2-C5-N6 0°; O8-C9-C10-O11 -180°	3.15

**COC(=O)c1cnc(S(C)(=O)=O)nc1**

conformer	shape	relative energy (kcal/mol)
1	C1-O2-C3-O4 0°; O2-C3-C5-C6 0°; N7-C8-S9-C10 -180°	0.00
2	C1-O2-C3-O4 0°; O2-C3-C5-C6 180°; N7-C8-S9-C10 -179°	0.19

**O/N=C(/CC1CCC1)c1cccs1**

conformer	shape	relative energy (kcal/mol)
1	H14-O1-N2-C3 -179°; N2-C3-C4-C5 103°; C3-C4-C5-C6 -64°; N2-C3-C9-C10 176°	0.00
2	H14-O1-N2-C3 -177°; N2-C3-C4-C5 104°; C3-C4-C5-C6 -64°; N2-C3-C9-C10 -14°	1.07
3	H14-O1-N2-C3 177°; N2-C3-C4-C5 -104°; C3-C4-C5-C6 170°; N2-C3-C9-C10 16°	1.67
4	H14-O1-N2-C3 -175°; N2-C3-C4-C5 93°; C3-C4-C5-C6 178°; N2-C3-C9-C10 -21°	2.07
5	H14-O1-N2-C3 -177°; N2-C3-C4-C5 94°; C3-C4-C5-C6 45°; N2-C3-C9-C10 -13°	2.09